Deprotonation enthalpies (calculated, gas phase, 298.15 K, from a machine-learned potential, ±0.02 eV)

CC(=O)Oc1cscc1-c1ccccc1:

{"ion_formed": "[CH2-]C(=O)Oc1cscc1-c1ccccc1", "atom": "C", "deprotonation_enthalpy_ev": 15.598}

CC(=O)Oc1cscc1C(=O)O:

{"ion_formed": "CC(=O)Oc1cscc1C(=O)[O-]", "atom": "O", "deprotonation_enthalpy_ev": 14.517}
{"ion_formed": "[CH2-]C(=O)Oc1cscc1C(=O)O", "atom": "C", "deprotonation_enthalpy_ev": 15.140}

CC(=O)Oc1cscc1C=O:

{"ion_formed": "[CH2-]C(=O)Oc1cscc1C=O", "atom": "C", "deprotonation_enthalpy_ev": 15.413}

CC(=O)Oc1cscc1CN:

{"ion_formed": "[CH2-]C(=O)Oc1cscc1CN", "atom": "C", "deprotonation_enthalpy_ev": 15.523}
{"ion_formed": "CC(=O)Oc1cscc1C[NH-]", "atom": "N", "deprotonation_enthalpy_ev": 16.911}